## Geometry (calculated, isolated molecules, Å, at the energy minimum)

### C1CC[C@H](OCN2CC[C@H]3CCNC[C@H]3CC2)NC1, C15H29N3O

Rotational constants (GHz): 0.610, 0.217, 0.196

48
C1CC[C@H](OCN2CC[C@H]3CCNC[C@H]3CC2)NC1 C15H29N3O
C -2.0377 -3.0352 -2.0467
C -1.5789 -3.0664 -0.5923
C -0.1616 -3.6227 -0.4945
C 0.7798 -2.8472 -1.3991
O 0.8779 -1.5404 -0.8353
C 1.8981 -0.7365 -1.4264
N 1.9678 0.5455 -0.8200
C 0.7943 1.3575 -1.1404
C 0.7771 2.6970 -0.4133
C 0.0725 2.7164 0.9457
C -1.4116 2.3696 0.8633
C -2.1153 2.8149 2.1587
N -1.2515 2.7587 3.3427
C -0.2715 1.6905 3.2188
C 0.7216 1.8563 2.0464
C 1.2016 0.4751 1.6049
C 2.3483 0.5058 0.5919
N 0.2826 -2.8816 -2.7526
C -1.0378 -2.2728 -2.9014
H -3.0220 -2.5724 -2.1292
H -2.1158 -4.0559 -2.4281
H -2.2594 -3.6683 0.0107
H -1.5934 -2.0533 -0.1843
H -0.1479 -4.6665 -0.8113
H 0.2094 -3.5690 0.5285
H 1.7778 -3.2995 -1.4054
H 1.6899 -0.5999 -2.4932
H 2.8589 -1.2514 -1.3137
H -0.1372 0.8154 -0.9360
H 0.8249 1.5334 -2.2176
H 0.2575 3.4161 -1.0508
H 1.8029 3.0610 -0.3159
H 0.1275 3.7558 1.2897
H -1.8785 2.8499 0.0009
H -1.5332 1.2928 0.7246
H -2.9913 2.1878 2.3379
H -2.4721 3.8401 2.0561
H -0.7705 3.6411 3.4533
H 0.2733 1.5910 4.1582
H -0.8301 0.7598 3.0830
H 1.6017 2.3988 2.4110
H 1.5489 -0.0481 2.5010
H 0.3770 -0.1198 1.2072
H 2.9815 1.3703 0.8094
H 2.9755 -0.3765 0.7179
H 0.9458 -2.4761 -3.3966
H -1.0406 -1.2155 -2.6043
H -1.3159 -2.3258 -3.9535

### C1CC[C@H](OCN2CC[C@H]3CCNC[C@@H]3CC2)NC1, C15H29N3O

Rotational constants (GHz): 1.071, 0.145, 0.137

48
C1CC[C@H](OCN2CC[C@H]3CCNC[C@@H]3CC2)NC1 C15H29N3O
C 3.4295 -3.9087 0.7623
C 3.1135 -3.5677 -0.6905
C 1.7435 -4.1145 -1.0803
C 0.6790 -3.6349 -0.1099
O 0.5562 -2.2284 -0.3193
C -0.5581 -1.6498 0.3524
N -0.6345 -0.2515 0.1165
C -0.8814 0.1045 -1.2795
C -1.9569 1.1769 -1.3922
C -1.5948 2.5801 -0.9096
C -2.8486 3.4549 -0.9348
C -2.5678 4.8723 -0.4560
N -1.9493 4.9169 0.8636
C -0.7491 4.0954 0.9026
C -0.9238 2.6345 0.4704
C 0.4505 1.9622 0.4615
C 0.4640 0.4674 0.7509
N 1.0489 -4.0110 1.2326
C 2.3129 -3.4237 1.6729
H 4.3755 -3.4579 1.0657
H 3.5245 -4.9913 0.8733
H 3.1136 -2.4833 -0.8177
H 3.8790 -3.9720 -1.3535
H 1.7551 -5.2051 -1.0520
H 1.4704 -3.7999 -2.0868
H -0.2870 -4.1050 -0.3259
H -1.4753 -2.1346 -0.0013
H -0.4662 -1.8088 1.4322
H -1.2287 -0.7909 -1.7957
H 0.0410 0.4074 -1.7884
H -2.8216 0.8237 -0.8230
H -2.2735 1.2519 -2.4372
H -0.8731 3.0105 -1.6182
H -3.2660 3.4714 -1.9455
H -3.6065 3.0029 -0.2856
H -3.4836 5.4629 -0.4324
H -1.8843 5.3659 -1.1530
H -2.6105 4.5713 1.5500
H -0.3377 4.1279 1.9130
H -0.0092 4.5661 0.2450
H -1.5733 2.1319 1.1976
H 1.0928 2.4356 1.2094
H 0.9254 2.1603 -0.5029
H 0.3661 0.3053 1.8277
H 1.4369 0.0589 0.4469
H 0.3062 -3.8138 1.8872
H 2.4913 -3.7403 2.7001
H 2.2849 -2.3259 1.6575

### C1CC[C@H](Oc2nn[nH]n2)OC1, C6H10N4O2

Rotational constants (GHz): 2.823, 0.513, 0.471

22
C1CC[C@H](Oc2nn[nH]n2)OC1 C6H10N4O2
C -0.4204 1.8486 1.8311
C -0.6313 0.4363 2.3676
C 0.2708 -0.5494 1.6277
C 0.0602 -0.3806 0.1434
O 0.9710 -1.2255 -0.5289
C 0.7406 -1.3881 -1.8307
N -0.4113 -1.0827 -2.4658
N -0.2278 -1.4394 -3.7158
N 0.9878 -1.9301 -3.7700
N 1.6553 -1.9260 -2.6223
O 0.3440 0.9277 -0.2715
C -0.5604 1.8533 0.3194
H 0.5805 2.1985 2.0905
H -1.1400 2.5425 2.2679
H -1.6761 0.1479 2.2217
H -0.4372 0.3940 3.4385
H 0.0541 -1.5786 1.9121
H 1.3216 -0.3470 1.8400
H -0.9640 -0.6400 -0.1496
H 1.3851 -2.2774 -4.6251
H -0.3162 2.8216 -0.1091
H -1.5862 1.5946 0.0289

### C1CC[C@H](S[C@@H]2CCC[C@H]3CCOC[C@H]3C2)OC1, C15H26O2S

Rotational constants (GHz): 0.648, 0.242, 0.187

44
C1CC[C@H](S[C@@H]2CCC[C@H]3CCOC[C@H]3C2)OC1 C15H26O2S
C -1.3985 -0.2059 -4.5040
C -2.8330 -0.0836 -4.0051
C -2.8794 0.7334 -2.7164
C -1.8913 0.1739 -1.7026
S -1.8933 1.1951 -0.2272
C -1.3034 0.0416 1.0554
C -1.3900 0.8293 2.3726
C -0.4006 0.4032 3.4590
C 0.9735 1.0593 3.3050
C 1.8877 0.5436 2.1932
C 2.5736 -0.7731 2.5589
C 3.5145 -1.2089 1.4463
O 2.8596 -1.2864 0.1938
C 2.3193 -0.0267 -0.1730
C 1.2393 0.4207 0.8040
C 0.0644 -0.5592 0.7541
O -0.5790 0.1374 -2.2476
C -0.5108 -0.7146 -3.3850
H -1.3382 -0.8832 -5.3575
H -1.0304 0.7702 -4.8260
H -3.4711 0.3721 -4.7623
H -3.2322 -1.0830 -3.8098
H -2.6056 1.7715 -2.9198
H -3.8799 0.7297 -2.2852
H -2.1869 -0.8456 -1.4163
H -2.0241 -0.7783 1.0896
H -1.2204 1.8913 2.1710
H -2.4125 0.7537 2.7441
H -0.3172 -0.6851 3.5080
H -0.8075 0.7169 4.4219
H 1.5194 0.9687 4.2484
H 0.8061 2.1294 3.1506
H 2.6896 1.2852 2.0886
H 3.1455 -0.6468 3.4817
H 1.8395 -1.5598 2.7428
H 4.3482 -0.4965 1.3745
H 3.9259 -2.1982 1.6377
H 3.1262 0.7178 -0.2118
H 1.9015 -0.1464 -1.1709
H 0.8883 1.4041 0.4743
H 0.2265 -1.3807 1.4531
H 0.0290 -1.0180 -0.2333
H -0.8094 -1.7320 -3.0979
H 0.5373 -0.7361 -3.6768

### C1CC[C@H](S[C@H]2Cc3snnc3CO2)CSC1, C11H16N2OS3

Rotational constants (GHz): 1.025, 0.153, 0.149

33
C1CC[C@H](S[C@H]2Cc3snnc3CO2)CSC1 C11H16N2OS3
C 0.1578 -1.2138 -3.8930
C 0.2792 -1.7309 -2.4599
C 1.1576 -0.8548 -1.5585
C 0.4221 0.2051 -0.7358
S -0.3131 -0.6383 0.7071
C -0.9019 0.7984 1.6552
C -1.5552 0.2932 2.9467
C -0.4828 0.0056 3.9449
S -0.5534 -0.8573 5.3972
N 1.0823 -0.5953 5.7363
N 1.6445 0.1004 4.8124
C 0.8001 0.4550 3.8045
C 1.2370 1.2495 2.6205
O 0.1072 1.7513 1.9145
C -0.6471 0.9858 -1.4971
S -0.1730 1.5044 -3.1625
C -0.6954 0.0320 -4.0766
H -0.2769 -1.9992 -4.5173
H 1.1602 -1.0198 -4.2816
H 0.7191 -2.7276 -2.5058
H -0.7124 -1.8611 -2.0170
H 1.8937 -0.3397 -2.1771
H 1.7185 -1.4808 -0.8624
H 1.1584 0.9075 -0.3439
H -1.6372 1.3349 1.0613
H -2.2198 1.0699 3.3284
H -2.1591 -0.5895 2.7373
H 1.8116 2.1207 2.9247
H 1.8524 0.6292 1.9628
H -1.5619 0.3970 -1.5823
H -0.8911 1.8991 -0.9563
H -1.7337 -0.1684 -3.8040
H -0.6878 0.3375 -5.1229

### C1CC[C@H]2[C@H](C1)CCCC[C@H]2SC[C@]12CC[C@H]3CCC[C@H]3[C@@H]1CC2, C23H38S

Rotational constants (GHz): 0.466, 0.118, 0.106

62
C1CC[C@H]2[C@H](C1)CCCC[C@H]2SC[C@]12CC[C@H]3CCC[C@H]3[C@@H]1CC2 C23H38S
C -4.7106 -1.1556 1.9466
C -3.7768 -0.1501 2.6066
C -2.4594 -0.0493 1.8477
C -1.7822 -1.4156 1.7174
C -2.7180 -2.3763 0.9662
C -4.0252 -2.5027 1.7540
C -2.1321 -3.7613 0.6429
C -1.0695 -4.3053 1.5988
C 0.3334 -3.7850 1.2914
C 0.6054 -2.3404 1.6906
C -0.3552 -1.2755 1.1609
S -0.3873 -1.1511 -0.6559
C 1.1916 -0.3351 -1.0159
C 1.4067 1.0634 -0.4090
C 0.1924 1.9560 -0.5792
C 0.0034 2.1770 -2.0946
C 1.2594 2.6189 -2.8742
C 1.5994 4.1109 -2.6717
C 3.1311 4.2465 -2.8181
C 3.6472 2.8288 -3.1210
C 2.5915 1.8903 -2.5398
C 2.6160 1.7897 -1.0363
C 3.5432 1.0552 -0.0493
C 2.2905 0.9499 0.8712
H -5.0116 -0.7723 0.9669
H -5.6224 -1.2731 2.5346
H -3.5712 -0.4685 3.6333
H -4.2543 0.8290 2.6683
H -1.7864 0.6434 2.3593
H -2.6355 0.3565 0.8465
H -1.6613 -1.8079 2.7358
H -2.9681 -1.8960 0.0129
H -4.6943 -3.1870 1.2284
H -3.8127 -2.9555 2.7294
H -2.9656 -4.4664 0.5979
H -1.6950 -3.7436 -0.3575
H -1.0510 -5.3924 1.5010
H -1.3352 -4.0997 2.6404
H 0.5136 -3.9004 0.2198
H 1.0698 -4.4101 1.8014
H 0.5869 -2.2610 2.7837
H 1.6233 -2.0847 1.3836
H 0.0141 -0.3082 1.5089
H 2.0067 -1.0035 -0.7382
H 1.1810 -0.2951 -2.1047
H -0.7220 1.5286 -0.1666
H 0.3783 2.9050 -0.0696
H -0.7775 2.9237 -2.2576
H -0.3801 1.2483 -2.5226
H 1.0586 2.4614 -3.9378
H 1.2772 4.4384 -1.6824
H 1.0612 4.7260 -3.3917
H 3.4069 4.9451 -3.6060
H 3.5709 4.6246 -1.8957
H 3.7054 2.6769 -4.2005
H 4.6411 2.6460 -2.7114
H 2.6459 0.9024 -3.0011
H 2.5536 2.8124 -0.6461
H 3.8616 0.0774 -0.4083
H 4.4083 1.5946 0.3306
H 2.1944 1.8404 1.4934
H 2.1905 0.0618 1.4919